**Conformers (calculated, isolated molecules, atoms numbered as in the SMILES, hydrogens last, from a machine-learned potential, ±0.4 kJ/mol)**

**C[C@@H]1CS[C@@H]2[C@@H]1CNC[C@H]2N**

conformer: shape | energy above the lowest (kJ/mol)
- 1: C9-C10-N11-H26 -176°; S4 on C5 equatorial; C2 on C6 equatorial; N11 on C10 equatorial | 0.0
- 2: C9-C10-N11-H26 -63°; S4 on C5 equatorial; C2 on C6 equatorial; N11 on C10 equatorial | 0.3
- 3: C9-C10-N11-H26 57°; S4 on C5 equatorial; C2 on C6 equatorial; N11 on C10 equatorial | 4.7
- 4: C9-C10-N11-H26 -68° | 20.9
- 5: C9-C10-N11-H26 179° | 23.3

**C[C@@H]1CS[C@H]2[C@@H]1CNC[C@H]2N**

- 1: C9-C10-N11-H26 -177°; S4 on C5 axial; C2 on C6 equatorial; N11 on C10 equatorial | 0.0
- 2: C9-C10-N11-H26 57°; S4 on C5 axial; C2 on C6 equatorial; N11 on C10 equatorial | 0.9
- 3: C9-C10-N11-H26 63°; S4 on C5 axial; C2 on C6 equatorial; N11 on C10 equatorial | 3.3
- 4: C9-C10-N11-H26 -59°; S4 on C5 axial; C2 on C6 equatorial; N11 on C10 equatorial | 4.1
- 5: C9-C10-N11-H26 172° | 17.2